## Computed vibrations (isolated molecules, harmonic)

### CCO/C=C/[C@@H]1C[C@@H]([C@H](/C=N\O)c2nnno2)O[C@@H]1CNN, C12H20N6O4

Vibrational wavenumbers, cm⁻¹: 11, 23, 36, 45, 54, 64, 67, 91, 101, 110, 138, 160, 164, 178, 192, 222, 242, 256, 271, 297, 300, 316, 332, 370, 408, 424, 437, 439, 449, 504, 515, 562, 615, 648, 684, 689, 711, 754, 768, 807, 827, 831, 853, 861, 863, 891, 927, 946, 954, 959, 976, 978, 981, 1015, 1034, 1047, 1051, 1082, 1103, 1115, 1122, 1129, 1132, 1163, 1164, 1181, 1184, 1208, 1224, 1244, 1247, 1254, 1286, 1305, 1312, 1327, 1330, 1332, 1333, 1343, 1355, 1374, 1384, 1394, 1397, 1410, 1422, 1428, 1431, 1444, 1490, 1494, 1506, 1513, 1524, 1535, 1584, 1683, 1703, 1708, 2931, 3040, 3042, 3052, 3053, 3061, 3078, 3079, 3112, 3120, 3128, 3137, 3146, 3174, 3183, 3194, 3416, 3524, 3556, 3839
Zero-point energy: 904.5 kJ/mol
Entropy at 298.15 K (vibrations below 60 cm^-1 counted as 60): 656.6 J/(mol K)
Rotational constants (GHz): 0.455, 0.153, 0.122

### CCO/C=C\[C@@H]1C[C@@H]([C@@H](/C=N/O)c2nnno2)O[C@H]1CNN, C12H20N6O4

Vibrational wavenumbers, cm⁻¹: 10, 20, 23, 36, 36, 45, 62, 67, 73, 87, 118, 131, 144, 153, 179, 203, 250, 252, 277, 278, 304, 305, 331, 350, 372, 382, 416, 437, 474, 521, 524, 574, 588, 624, 683, 690, 698, 721, 748, 750, 800, 824, 835, 855, 866, 914, 931, 940, 958, 976, 978, 989, 996, 1024, 1041, 1046, 1070, 1084, 1104, 1107, 1134, 1140, 1148, 1150, 1162, 1168, 1188, 1202, 1206, 1237, 1253, 1265, 1286, 1290, 1297, 1307, 1308, 1322, 1341, 1355, 1360, 1362, 1388, 1398, 1421, 1425, 1427, 1433, 1460, 1462, 1468, 1493, 1498, 1509, 1520, 1531, 1575, 1672, 1702, 1718, 3006, 3014, 3043, 3050, 3052, 3057, 3060, 3074, 3100, 3107, 3117, 3134, 3139, 3146, 3157, 3187, 3456, 3488, 3580, 3840
Zero-point energy: 901.1 kJ/mol
Entropy at 298.15 K (vibrations below 60 cm^-1 counted as 60): 673.0 J/(mol K)
Rotational constants (GHz): 0.316, 0.206, 0.160

### CCO/C=C\[C@@H]1C[C@@H]([C@@H](/C=N\O)c2nnno2)O[C@@H]1CNN, C12H20N6O4

Vibrational wavenumbers, cm⁻¹: 11, 20, 24, 27, 34, 47, 50, 60, 73, 85, 125, 136, 152, 171, 182, 199, 208, 245, 254, 261, 275, 325, 337, 370, 411, 429, 441, 479, 529, 534, 573, 607, 648, 672, 686, 696, 728, 733, 742, 762, 788, 819, 824, 848, 880, 899, 912, 928, 937, 946, 964, 979, 986, 1013, 1039, 1043, 1055, 1072, 1083, 1106, 1110, 1129, 1135, 1152, 1159, 1171, 1188, 1202, 1205, 1268, 1278, 1284, 1294, 1299, 1303, 1311, 1326, 1331, 1336, 1351, 1352, 1375, 1384, 1392, 1398, 1406, 1410, 1426, 1429, 1463, 1474, 1493, 1506, 1510, 1523, 1531, 1579, 1673, 1704, 1723, 3016, 3028, 3035, 3053, 3059, 3064, 3076, 3078, 3099, 3110, 3115, 3135, 3140, 3156, 3189, 3208, 3459, 3479, 3580, 3844
Zero-point energy: 903.0 kJ/mol
Entropy at 298.15 K (vibrations below 60 cm^-1 counted as 60): 671.9 J/(mol K)
Rotational constants (GHz): 0.370, 0.161, 0.126

### COc1coc(F)c1NN, C5H7FN2O2

Vibrational wavenumbers, cm⁻¹: 78, 97, 136, 181, 218, 240, 246, 337, 365, 381, 454, 566, 588, 626, 666, 706, 723, 746, 852, 955, 1020, 1097, 1138, 1186, 1187, 1207, 1252, 1293, 1325, 1367, 1466, 1484, 1501, 1515, 1521, 1641, 1687, 1737, 3022, 3090, 3168, 3314, 3448, 3564, 3577
Zero-point energy: 340.7 kJ/mol
Entropy at 298.15 K (vibrations below 60 cm^-1 counted as 60): 402.7 J/(mol K)
Rotational constants (GHz): 1.803, 1.198, 0.748

### CO[C@@]1(F)CC[C@@H]1C(=O)NC1CC[C@@H]2CCCC[C@H]2CC1, C17H28FNO2

Vibrational wavenumbers, cm⁻¹: 13, 24, 33, 56, 68, 90, 110, 123, 130, 158, 179, 191, 212, 239, 248, 266, 281, 319, 337, 343, 348, 376, 397, 408, 432, 444, 457, 484, 488, 545, 550, 568, 578, 612, 696, 743, 765, 780, 800, 833, 843, 855, 869, 886, 899, 905, 941, 945, 966, 974, 980, 986, 1025, 1032, 1054, 1059, 1074, 1078, 1086, 1108, 1113, 1122, 1125, 1129, 1138, 1152, 1156, 1186, 1186, 1194, 1214, 1218, 1229, 1231, 1242, 1249, 1255, 1260, 1285, 1287, 1291, 1296, 1315, 1330, 1333, 1342, 1357, 1362, 1368, 1374, 1379, 1382, 1390, 1390, 1394, 1401, 1409, 1415, 1472, 1483, 1483, 1486, 1491, 1494, 1495, 1502, 1504, 1507, 1507, 1510, 1520, 1554, 1744, 2963, 2974, 3006, 3007, 3014, 3014, 3016, 3020, 3030, 3035, 3037, 3048, 3056, 3058, 3063, 3065, 3072, 3076, 3077, 3079, 3087, 3097, 3102, 3116, 3148, 3163, 3166, 3607
Zero-point energy: 1146.8 kJ/mol
Entropy at 298.15 K (vibrations below 60 cm^-1 counted as 60): 618.2 J/(mol K)
Rotational constants (GHz): 0.730, 0.125, 0.113

### CO[C@@]1(F)CC[C@@H]1C(=O)N[C@@H]1CC[C@H]2CCCC[C@H]2CC1, C17H28FNO2

Vibrational wavenumbers, cm⁻¹: 17, 24, 37, 57, 61, 103, 120, 124, 146, 167, 183, 201, 228, 239, 255, 281, 298, 310, 344, 358, 374, 385, 394, 409, 432, 444, 466, 498, 511, 524, 538, 584, 626, 664, 708, 720, 740, 772, 807, 814, 848, 864, 871, 889, 909, 914, 935, 942, 950, 962, 979, 990, 1016, 1025, 1058, 1065, 1078, 1080, 1088, 1099, 1102, 1111, 1115, 1128, 1142, 1155, 1158, 1179, 1182, 1185, 1198, 1218, 1225, 1239, 1240, 1242, 1266, 1267, 1283, 1290, 1293, 1296, 1322, 1327, 1337, 1338, 1352, 1356, 1367, 1369, 1378, 1387, 1388, 1395, 1398, 1408, 1413, 1422, 1465, 1478, 1484, 1486, 1488, 1489, 1491, 1497, 1501, 1503, 1504, 1509, 1520, 1543, 1741, 2989, 3003, 3010, 3012, 3013, 3017, 3018, 3020, 3022, 3026, 3028, 3057, 3059, 3061, 3066, 3070, 3074, 3074, 3078, 3086, 3093, 3096, 3101, 3107, 3162, 3162, 3174, 3612
Zero-point energy: 1148.3 kJ/mol
Entropy at 298.15 K (vibrations below 60 cm^-1 counted as 60): 611.6 J/(mol K)
Rotational constants (GHz): 0.754, 0.126, 0.121